# Bonds broken and formed, calculated (isolated molecules, 298.15 K, bond dissociation enthalpies in kcal/mol, from a machine-learned potential, ±0.5 kcal/mol)

CC(C)(C)C(CO)CO + Br (hydrogen bromide) -> OCBr + CC(C)(C)CCO; broken C-C in CC(C)(C)C(CO)CO 84.9, Br-H in Br (hydrogen bromide) 87.2; formed C-Br in OCBr 68.7, C-H in CC(C)(C)CCO 99.5; ΔH 172.1 - 168.2 = 3.9 kcal/mol

COC(=O)C1OC1C1CO1 + N (ammonia) -> CN (methylamine) + O=C(O)C1OC1C1CO1; broken C-O in COC(=O)C1OC1C1CO1 90.3, N-H in N (ammonia) 107.2; formed C-N in CN (methylamine) 84.2, O-H in O=C(O)C1OC1C1CO1 111.6; ΔH 197.5 - 195.8 = 1.7 kcal/mol